Calculated electron affinities of radicals (isolated molecules, 298.15 K, machine-learned potential, ±0.5 kcal/mol)

radical: anion, electron affinity (kcal/mol)
CC(C)[CH]C(=O)C=CCCN: CC(C)[CH-]C(=O)C=CCCN, 48.8
CC(C)CC(=O)C=CCC[NH]: CC(C)CC(=O)C=CCC[NH-], 28.2
CC(C)[CH]C(=O)C=CCCc1ccccc1: CC(C)[CH-]C(=O)C=CCCc1ccccc1, 47.5
CC(C)[CH]C(=O)C=CCN: CC(C)[CH-]C(=O)C=CCN, 48.0
CC(C)[CH]C(=O)C=CCN(C)C: CC(C)[CH-]C(=O)C=CCN(C)C, 46.0
CC(C)[CH]C(=O)C=CCO: CC(C)[CH-]C(=O)C=CCO, 55.8
CC(C)CC(=O)C=CC[O]: CC(C)CC(=O)C=CC[O-], 55.4
CC(C)[CH]C(=O)C=CCS: CC(C)[CH-]C(=O)C=CCS, 49.2
CC(C)CC(=O)C=CC[S]: CC(C)CC(=O)C=CC[S-], 60.1
CC(C)[CH]C(=O)C=CCS(C)(=O)=O: CC(C)[CH-]C(=O)C=CCS(C)(=O)=O, 60.7
CC(C)CC(=O)C=C[CH]S(C)(=O)=O: CC(C)CC(=O)C=C[CH-]S(C)(=O)=O, 66.7
[CH2]S(=O)(=O)CC=CC(=O)CC(C)C: [CH2-]S(=O)(=O)CC=CC(=O)CC(C)C, 60.2
CC(C)[CH]C(=O)C=CC[N+](=O)[O-]: CC(C)[CH-]C(=O)C=CC[N+](=O)[O-], 56.1
CC(C)CC=CC(=O)[CH]C(=O)O: CC(C)CC=CC(=O)[CH-]C(=O)O, 76.2
CC(C)CC=CC(=O)CC([O])=O: CC(C)CC=CC(=O)CC(=O)[O-], 89.4
CC(C)CC=CC(=O)[CH]C=O: CC(C)CC=CC(=O)[CH-]C=O, 67.7
CC(C)CC=CC(=O)[CH]CN: CC(C)CC=CC(=O)[CH-]CN, 47.5
CC(C)CC=CC(=O)CC[NH]: CC(C)CC=CC(=O)CC[NH-], 28.4
CC(C)CC=CC(=O)[CH]CO: CC(C)CC=CC(=O)[CH-]CO, 52.3
CC(C)CC=CC(=O)CC[O]: CC(C)CC=CC(=O)CC[O-], 53.8